## Isomers (calculated, isolated molecules, 298.15 K, ±0.3 kcal/mol)

### C10H14O3

isomer: enthalpy above the lowest of these (kcal/mol)
C=C[C@H](C=O)OC/C=C/CC(C)=O: 0.1
C=C[C@H](C=O)OC/C=C\CC(C)=O: 0.0

### C13H22N4O2S

O=S(=O)(N[C@H]1CC[C@@H]2CCC[C@@H]2CNC1)c1ncc[nH]1: 4.6
O=S(=O)(N[C@H]1CC[C@H]2CCC[C@H]2CNC1)c1ncc[nH]1: 3.2
O=S(=O)(N[C@H]1CC[C@@H]2CCC[C@H]2CNC1)c1ncc[nH]1: 1.9
O=S(=O)(N[C@H]1CC[C@H]2CCC[C@@H]2CNC1)c1ncc[nH]1: 0.0